## Enthalpies of homolysis (calculated, gas phase, 298.15 K, ±0.4 kcal/mol)

### CC(=C=O)C[SiH3]

{"bond": "Si-H", "radicals_formed": "CC(=C=O)C[SiH2] + hydrogen atom, [H]", "enthalpy_of_homolysis_kcal_per_mol": 92.0}
{"bond": "C-H", "radicals_formed": "[CH2]C(=C=O)C[SiH3] + hydrogen atom, [H]", "enthalpy_of_homolysis_kcal_per_mol": 89.3}
{"bond": "C-C", "radicals_formed": "methyl radical, [CH3] + O=C=[C]C[SiH3]", "enthalpy_of_homolysis_kcal_per_mol": 86.0}
{"bond": "C-C", "radicals_formed": "C[C]=C=O + [CH2][SiH3]", "enthalpy_of_homolysis_kcal_per_mol": 85.6}
{"bond": "C-H", "radicals_formed": "CC(=C=O)[CH][SiH3] + hydrogen atom, [H]", "enthalpy_of_homolysis_kcal_per_mol": 84.9}
{"bond": "C-Si", "radicals_formed": "[CH2]C(C)=C=O + [SiH3]", "enthalpy_of_homolysis_kcal_per_mol": 73.6}

### CC(=C=O)P(C)C

{"bond": "C-H", "radicals_formed": "[CH2]P(C)C(C)=C=O + hydrogen atom, [H]", "enthalpy_of_homolysis_kcal_per_mol": 97.2}
{"bond": "C-H", "radicals_formed": "[CH2]C(=C=O)P(C)C + hydrogen atom, [H]", "enthalpy_of_homolysis_kcal_per_mol": 90.2}
{"bond": "C-C", "radicals_formed": "methyl radical, [CH3] + CP(C)[C]=C=O", "enthalpy_of_homolysis_kcal_per_mol": 78.2}
{"bond": "C-P", "radicals_formed": "C[C]=C=O + C[P]C", "enthalpy_of_homolysis_kcal_per_mol": 77.1}
{"bond": "C-P", "radicals_formed": "C[P]C(C)=C=O + methyl radical, [CH3]", "enthalpy_of_homolysis_kcal_per_mol": 68.7}